## Computed vibrations (isolated molecules, harmonic)

### CC(=O)N[C@@H]1[C@H]2CS[C@@H](OCc3cccc(O)c3)C[C@@H]2NN1C#N, C16H20N4O3S

Vibrational wavenumbers, cm⁻¹: 10, 16, 24, 30, 34, 50, 54, 64, 104, 116, 129, 178, 184, 190, 230, 234, 255, 276, 308, 320, 333, 347, 356, 387, 395, 414, 440, 454, 462, 478, 519, 532, 543, 550, 570, 580, 630, 634, 637, 654, 667, 706, 738, 755, 761, 805, 815, 848, 868, 892, 908, 945, 962, 972, 991, 994, 1011, 1015, 1020, 1023, 1043, 1061, 1068, 1096, 1101, 1111, 1135, 1139, 1161, 1176, 1180, 1190, 1197, 1202, 1212, 1238, 1254, 1266, 1277, 1298, 1304, 1315, 1326, 1340, 1348, 1353, 1360, 1361, 1392, 1403, 1408, 1416, 1429, 1476, 1479, 1480, 1484, 1491, 1492, 1503, 1531, 1542, 1653, 1660, 1743, 2282, 3022, 3035, 3044, 3046, 3052, 3060, 3063, 3066, 3101, 3108, 3136, 3142, 3155, 3158, 3182, 3197, 3212, 3461, 3650, 3840
Zero-point energy: 223.2 kcal/mol
Entropy at 298.15 K (vibrations below 60 cm^-1 counted as 60): 668.1 J/(mol K)
Rotational constants (GHz): 0.496, 0.097, 0.086

### c1cc(OC[C@@]23CCC[C@@H]4CCCC[C@]42CCNC3)co1, C18H27NO2

Vibrational wavenumbers, cm⁻¹: 26, 48, 56, 99, 123, 134, 158, 182, 212, 216, 239, 277, 299, 312, 337, 344, 358, 384, 400, 414, 429, 456, 464, 494, 521, 524, 542, 602, 614, 637, 646, 649, 697, 744, 764, 786, 798, 812, 818, 858, 858, 863, 873, 880, 893, 920, 926, 966, 969, 970, 985, 1007, 1014, 1035, 1043, 1051, 1060, 1071, 1082, 1083, 1094, 1107, 1116, 1123, 1140, 1158, 1181, 1188, 1198, 1213, 1220, 1228, 1240, 1247, 1268, 1279, 1282, 1294, 1302, 1318, 1320, 1327, 1336, 1358, 1362, 1372, 1378, 1382, 1382, 1388, 1389, 1397, 1399, 1406, 1411, 1416, 1451, 1480, 1483, 1485, 1491, 1492, 1496, 1500, 1506, 1508, 1512, 1526, 1529, 1552, 1649, 2988, 3006, 3013, 3017, 3020, 3022, 3026, 3030, 3035, 3044, 3047, 3049, 3057, 3063, 3064, 3066, 3069, 3071, 3075, 3084, 3086, 3090, 3107, 3266, 3290, 3302, 3502
Zero-point energy: 270.7 kcal/mol
Entropy at 298.15 K (vibrations below 60 cm^-1 counted as 60): 557.6 J/(mol K)
Rotational constants (GHz): 0.479, 0.223, 0.199

### c1cc(OC[C@@]23CCC[C@H]4CCCC[C@]42CCNC3)co1, C18H27NO2

Vibrational wavenumbers, cm⁻¹: 31, 49, 60, 108, 120, 148, 170, 182, 195, 217, 239, 241, 285, 308, 338, 340, 351, 384, 391, 406, 448, 458, 463, 485, 503, 536, 572, 601, 602, 627, 646, 677, 696, 755, 762, 764, 788, 813, 840, 858, 867, 873, 880, 895, 906, 925, 937, 953, 966, 981, 998, 1008, 1014, 1028, 1037, 1047, 1056, 1073, 1079, 1086, 1091, 1095, 1104, 1125, 1131, 1153, 1182, 1193, 1202, 1212, 1220, 1223, 1234, 1254, 1268, 1271, 1279, 1294, 1300, 1316, 1321, 1322, 1331, 1336, 1355, 1365, 1368, 1374, 1381, 1386, 1392, 1396, 1403, 1409, 1425, 1433, 1448, 1480, 1484, 1488, 1492, 1494, 1498, 1503, 1507, 1510, 1512, 1523, 1531, 1552, 1650, 2940, 2974, 3002, 3006, 3014, 3018, 3021, 3027, 3030, 3032, 3040, 3051, 3058, 3061, 3065, 3068, 3071, 3078, 3080, 3082, 3087, 3094, 3100, 3268, 3291, 3299, 3543
Zero-point energy: 270.6 kcal/mol
Entropy at 298.15 K (vibrations below 60 cm^-1 counted as 60): 558.3 J/(mol K)
Rotational constants (GHz): 0.592, 0.182, 0.172

### C=CCC1=C[C@@H]1C=O, C7H8O

Vibrational wavenumbers, cm⁻¹: 44, 72, 88, 164, 267, 314, 340, 406, 473, 540, 605, 710, 727, 915, 938, 946, 970, 1016, 1025, 1027, 1060, 1105, 1133, 1166, 1253, 1300, 1317, 1329, 1413, 1459, 1474, 1697, 1764, 1854, 2895, 3027, 3096, 3116, 3146, 3160, 3242, 3298
Zero-point energy: 79.9 kcal/mol
Entropy at 298.15 K (vibrations below 60 cm^-1 counted as 60): 385.1 J/(mol K)
Rotational constants (GHz): 3.184, 1.289, 1.001

### C=Cc1cccc(C(=O)CCN)c1, C11H13NO

Vibrational wavenumbers, cm⁻¹: 26, 40, 58, 112, 150, 166, 208, 229, 266, 303, 316, 415, 436, 436, 450, 512, 570, 577, 658, 682, 721, 735, 809, 836, 877, 905, 926, 936, 941, 949, 998, 1014, 1019, 1045, 1048, 1067, 1118, 1128, 1168, 1193, 1208, 1230, 1280, 1314, 1340, 1347, 1355, 1395, 1432, 1442, 1450, 1479, 1508, 1525, 1631, 1644, 1658, 1683, 1738, 3010, 3034, 3082, 3086, 3154, 3162, 3186, 3192, 3200, 3211, 3247, 3510, 3594
Zero-point energy: 136.3 kcal/mol
Entropy at 298.15 K (vibrations below 60 cm^-1 counted as 60): 466.2 J/(mol K)
Rotational constants (GHz): 2.092, 0.369, 0.322

### C=C(C)[C@@H]1C(=O)NC(=O)[C@@H]1[Si](C)(C)C, C10H17NO2Si

Vibrational wavenumbers, cm⁻¹: 38, 54, 106, 117, 132, 138, 149, 160, 176, 187, 193, 209, 215, 220, 236, 255, 304, 318, 412, 431, 511, 556, 558, 629, 638, 649, 663, 686, 698, 702, 710, 727, 755, 788, 795, 859, 867, 876, 887, 911, 933, 945, 1006, 1039, 1069, 1076, 1126, 1187, 1209, 1255, 1287, 1291, 1297, 1299, 1352, 1372, 1389, 1417, 1453, 1456, 1460, 1462, 1470, 1470, 1479, 1490, 1502, 1706, 1786, 1828, 2992, 3029, 3030, 3030, 3030, 3076, 3091, 3104, 3107, 3109, 3122, 3129, 3135, 3141, 3151, 3248, 3626
Zero-point energy: 159.8 kcal/mol
Entropy at 298.15 K (vibrations below 60 cm^-1 counted as 60): 536.2 J/(mol K)
Rotational constants (GHz): 0.733, 0.626, 0.437